# Conformers (computed, gas phase, atoms numbered as in the SMILES, hydrogens last, ±0.4 kJ/mol)

## C#CCOOC

| conformer | shape | relative energy (kJ/mol) |
| --- | --- | --- |
| 1 | C2-C3-O4-O5 -69°; C3-O4-O5-C6 122° | 0.0 |
| 2 | C2-C3-O4-O5 179°; C3-O4-O5-C6 125° | 5.0 |
| 3 | C2-C3-O4-O5 68°; C3-O4-O5-C6 133° | 5.1 |

## CN(C)COC(=O)c1cccc(S)c1

| conformer | shape | relative energy (kJ/mol) |
| --- | --- | --- |
| 1 | C1-N2-C4-O5 68°; N2-C4-O5-C6 -100°; C4-O5-C6-O7 -3°; O5-C6-C8-C9 178°; C11-C12-S13-H26 -179° | 0.0 |
| 2 | C1-N2-C4-O5 62°; N2-C4-O5-C6 100°; C4-O5-C6-O7 4°; O5-C6-C8-C9 -179°; C11-C12-S13-H26 -1° | 0.3 |
| 3 | C1-N2-C4-O5 65°; N2-C4-O5-C6 -180°; C4-O5-C6-O7 0°; O5-C6-C8-C9 0°; C11-C12-S13-H26 -178° | 0.9 |
| 4 | C1-N2-C4-O5 65°; N2-C4-O5-C6 -179°; C4-O5-C6-O7 0°; O5-C6-C8-C9 -180°; C11-C12-S13-H26 -178° | 1.5 |
| 5 | C1-N2-C4-O5 65°; N2-C4-O5-C6 -179°; C4-O5-C6-O7 0°; O5-C6-C8-C9 -180°; C11-C12-S13-H26 0° | 1.6 |

## C#C[C@@H]1C[C@@H](S(C)(=O)=O)CC[C@@H]1CN

| conformer | shape | relative energy (kJ/mol) |
| --- | --- | --- |
| 1 | C4-C5-S6-C7 -175°; C11-C12-C13-N14 -179°; C12-C13-N14-H30 81°; C2 on C3 axial; S6 on C5 equatorial; C13 on C12 equatorial | 0.0 |
| 2 | C4-C5-S6-C7 63°; C11-C12-C13-N14 -179°; C12-C13-N14-H30 82°; C2 on C3 axial; S6 on C5 equatorial; C13 on C12 equatorial | 1.6 |
| 3 | C4-C5-S6-C7 -175°; C11-C12-C13-N14 179°; C12-C13-N14-H30 67°; C2 on C3 axial; S6 on C5 equatorial; C13 on C12 equatorial | 1.6 |
| 4 | C4-C5-S6-C7 -174°; C11-C12-C13-N14 64°; C12-C13-N14-H30 -77°; C2 on C3 axial; S6 on C5 equatorial; C13 on C12 equatorial | 3.9 |
| 5 | C4-C5-S6-C7 -174°; C11-C12-C13-N14 64°; C12-C13-N14-H30 55°; C2 on C3 axial; S6 on C5 equatorial; C13 on C12 equatorial | 4.2 |

## C#C[C@@H]1C[C@@H](S(C)(=O)=O)CC[C@H]1CN

| conformer | shape | relative energy (kJ/mol) |
| --- | --- | --- |
| 1 | C4-C5-S6-C7 -65°; C11-C12-C13-N14 -62°; C12-C13-N14-H30 67°; C2 on C3 axial; S6 on C5 equatorial; C13 on C12 axial | 0.0 |
| 2 | C4-C5-S6-C7 -175°; C11-C12-C13-N14 -63°; C12-C13-N14-H30 67°; C2 on C3 axial; S6 on C5 equatorial; C13 on C12 axial | 1.1 |
| 3 | C4-C5-S6-C7 65°; C11-C12-C13-N14 -177°; C12-C13-N14-H30 -81°; C2 on C3 axial; S6 on C5 equatorial; C13 on C12 axial | 4.8 |
| 4 | C4-C5-S6-C7 -178°; C11-C12-C13-N14 -66°; C12-C13-N14-H30 171° | 12.0 |
| 5 | C4-C5-S6-C7 -66°; C11-C12-C13-N14 -66°; C12-C13-N14-H30 171° | 12.5 |

## C#C[C@@H]1C[C@H](S(C)(=O)=O)CC[C@@H]1CN

| conformer | shape | relative energy (kJ/mol) |
| --- | --- | --- |
| 1 | C4-C5-S6-C7 176°; C11-C12-C13-N14 63°; C12-C13-N14-H30 -172°; C2 on C3 equatorial; S6 on C5 equatorial; C13 on C12 axial | 0.0 |
| 2 | C4-C5-S6-C7 62°; C11-C12-C13-N14 64°; C12-C13-N14-H30 -171°; C2 on C3 equatorial; S6 on C5 equatorial; C13 on C12 axial | 0.0 |
| 3 | C4-C5-S6-C7 -65°; C11-C12-C13-N14 62°; C12-C13-N14-H30 -175°; C2 on C3 equatorial; S6 on C5 equatorial; C13 on C12 axial | 1.5 |
| 4 | C4-C5-S6-C7 -63°; C11-C12-C13-N14 64°; C12-C13-N14-H30 57°; C2 on C3 equatorial; S6 on C5 equatorial; C13 on C12 axial | 4.5 |
| 5 | C4-C5-S6-C7 175°; C11-C12-C13-N14 63°; C12-C13-N14-H30 55°; C2 on C3 equatorial; S6 on C5 equatorial; C13 on C12 axial | 4.6 |

## COC(=O)C[C@@](Oc1nn[nH]n1)(C(F)(F)F)C(F)(F)c1nn[nH]n1

| conformer | shape | relative energy (kJ/mol) |
| --- | --- | --- |
| 1 | C1-O2-C3-O4 -1°; O2-C3-C5-C6 -119°; C3-C5-C6-O7 -54°; C5-C6-O7-C8 -35°; C6-O7-C8-N9 -18° | 0.0 |
| 2 | C1-O2-C3-O4 4°; O2-C3-C5-C6 61°; C3-C5-C6-O7 -60°; C5-C6-O7-C8 -42°; C6-O7-C8-N9 -7° | 2.2 |
| 3 | C1-O2-C3-O4 1°; O2-C3-C5-C6 132°; C3-C5-C6-O7 50°; C5-C6-O7-C8 33°; C6-O7-C8-N9 16° | 4.6 |
| 4 | C1-O2-C3-O4 -3°; O2-C3-C5-C6 -112°; C3-C5-C6-O7 177°; C5-C6-O7-C8 68°; C6-O7-C8-N9 -64° | 10.2 |
| 5 | C1-O2-C3-O4 -3°; O2-C3-C5-C6 -114°; C3-C5-C6-O7 175°; C5-C6-O7-C8 70°; C6-O7-C8-N9 137° | 12.8 |